# Reaction enthalpies from bond strengths (calculated, gas phase, 298.15 K, bond dissociation enthalpies in kcal/mol, ±0.6 kcal/mol)

O=C(O)c1cnco1 + bromine (BrBr) -> hydrogen bromide (Br) + O=C(O)c1cnc(Br)o1
Broken: H-C in O=C(O)c1cnco1 119.6, Br-Br in bromine (BrBr) 46.0
Formed: H-Br in hydrogen bromide (Br) 87.2, C-Br in O=C(O)c1cnc(Br)o1 84.3
ΔH = 165.6 - 171.5 = -5.9 kcal/mol

COc1cccnc1-c1ccccc1 + ammonia (N) -> COc1cccnc1N + benzene (c1ccccc1)
Broken: C-C in COc1cccnc1-c1ccccc1 110.2, N-H in ammonia (N) 107.2
Formed: C-N in COc1cccnc1N 103.9, C-H in benzene (c1ccccc1) 112.6
ΔH = 217.4 - 216.5 = 0.9 kcal/mol

CSc1cc(C(C)C)on1 + chlorine (ClCl) -> CC(C)c1cc(SCCl)no1 + hydrogen chloride (Cl)
Broken: C-H in CSc1cc(C(C)C)on1 95.8, Cl-Cl in chlorine (ClCl) 57.8
Formed: C-Cl in CC(C)c1cc(SCCl)no1 75.1, H-Cl in hydrogen chloride (Cl) 103.0
ΔH = 153.6 - 178.1 = -24.5 kcal/mol

C#CCC1CC1c1ccc(Cl)cc1 + chloromethane (CCl) -> Cc1ccc(Cl)cc1 + C#CCC1CC1Cl
Broken: C-C in C#CCC1CC1c1ccc(Cl)cc1 113.3, C-Cl in chloromethane (CCl) 83.6
Formed: C-C in Cc1ccc(Cl)cc1 103.9, C-Cl in C#CCC1CC1Cl 92.0
ΔH = 196.9 - 195.9 = 1.0 kcal/mol